Bond dissociation enthalpy by substituent (computed, gas phase, 298.15 K, ±2 kJ/mol)

substituent,molecule,product,bond dissociation enthalpy (kJ/mol)
isopropyl,COOc1ccc(C(C)C)cc1,COOc1[c]cc(C(C)C)cc1 + [H],477
phenyl,COOc1ccc(-c2ccccc2)cc1,COOc1[c]cc(-c2ccccc2)cc1 + [H],478
bromo,COOc1ccc(Br)cc1,COOc1[c]cc(Br)cc1 + [H],479
hydroxy,COOc1ccc(O)cc1,COOc1[c]cc(O)cc1 + [H],479
methoxycarbonyl,COOc1ccc(C(=O)OC)cc1,COOc1[c]cc(C(=O)OC)cc1 + [H],479
acetoxy,COOc1ccc(OC(C)=O)cc1,COOc1[c]cc(OC(C)=O)cc1 + [H],479
H,methylperoxybenzene (COOc1ccccc1),COOc1[c]cccc1 + [H],480
trifluoromethyl,COOc1ccc(C(F)(F)F)cc1,COOc1[c]cc(C(F)(F)F)cc1 + [H],481

substituent,molecule,product,bond dissociation enthalpy (kJ/mol)
H,2-benzylfuran (c1ccc(Cc2ccco2)cc1),[c]1coc(Cc2ccccc2)c1 + [H],501
cyclopropyl,c1ccc(Cc2ccc(C3CC3)o2)cc1,[c]1cc(Cc2ccccc2)oc1C1CC1 + [H],501
methylthio,CSc1ccc(Cc2ccccc2)o1,CSc1[c]cc(Cc2ccccc2)o1 + [H],502
dimethylamino,CN(C)c1ccc(Cc2ccccc2)o1,CN(C)c1[c]cc(Cc2ccccc2)o1 + [H],503
formyl,O=Cc1ccc(Cc2ccccc2)o1,O=Cc1[c]cc(Cc2ccccc2)o1 + [H],503
bromo,Brc1ccc(Cc2ccccc2)o1,Brc1[c]cc(Cc2ccccc2)o1 + [H],503
trifluoromethyl,FC(F)(F)c1ccc(Cc2ccccc2)o1,FC(F)(F)c1[c]cc(Cc2ccccc2)o1 + [H],506
nitro,O=[N+]([O-])c1ccc(Cc2ccccc2)o1,O=[N+]([O-])c1[c]cc(Cc2ccccc2)o1 + [H],510

substituent,molecule,product,bond dissociation enthalpy (kJ/mol)
phenyl,CS(=O)(=O)CC(O)Cc1ccccc1,CS(=O)(=O)C[CH]O + [CH2]c1ccccc1,307
cyano,CS(=O)(=O)CC(O)CC#N,CS(=O)(=O)C[CH]O + [CH2]C#N,325
cyclopropyl,CS(=O)(=O)CC(O)CC1CC1,CS(=O)(=O)C[CH]O + [CH2]C1CC1,341
carboxy,CS(=O)(=O)CC(O)CC(=O)O,CS(=O)(=O)C[CH]O + [CH2]C(=O)O,342
nitro,CS(=O)(=O)CC(O)C[N+](=O)[O-],CS(=O)(=O)C[CH]O + [CH2][N+](=O)[O-],350
methyl,CCC(O)CS(C)(=O)=O,[CH2]C + CS(=O)(=O)C[CH]O,351
aminomethyl,CS(=O)(=O)CC(O)CCN,CS(=O)(=O)C[CH]O + [CH2]CN,366
methylsulfonyl,CS(=O)(=O)CC(O)CS(C)(=O)=O,[CH2]S(C)(=O)=O + CS(=O)(=O)C[CH]O,367